**Vibrations of O=C(CC(=O)c1ncn[nH]1)Nc1ccncn1, C9H8N6O2 (computed, gas phase, harmonic)**

Vibrational wavenumbers, cm⁻¹: 32, 34, 51, 79, 84, 134, 150, 194, 197, 247, 299, 365, 384, 398, 500, 528, 556, 599, 608, 652, 675, 709, 712, 730, 778, 795, 822, 873, 888, 909, 968, 980, 983, 988, 1009, 1019, 1024, 1091, 1097, 1132, 1193, 1196, 1215, 1223, 1278, 1289, 1307, 1325, 1335, 1346, 1421, 1424, 1466, 1494, 1504, 1568, 1572, 1621, 1639, 1749, 1775, 3080, 3169, 3184, 3190, 3265, 3284, 3474, 3650
Zero-point energy: 4.991 eV
Entropy at 298.15 K (vibrations below 60 cm^-1 counted as 60): 498.4 J/(mol K)
Rotational constants (GHz): 0.814, 0.300, 0.234